Computed reaction enthalpies from bond strengths (isolated molecules, 298.15 K, bond dissociation enthalpies in kJ/mol, machine-learned potential, ±2 kJ/mol)

OCCc1cn[nH]n1 + chloromethane (CCl) -> methanol (CO) + ClCCc1cn[nH]n1; broken O-C in OCCc1cn[nH]n1 402.8, C-Cl in chloromethane (CCl) 349.7; formed O-C in methanol (CO) 384.1, C-Cl in ClCCc1cn[nH]n1 355.7; ΔH 752.5 - 739.8 = 12.7 kJ/mol

C=C(C)[SiH2]CCl + ammonia (N) -> C=C(C)N + [SiH3]CCl; broken C-Si in C=C(C)[SiH2]CCl 397.4, N-H in ammonia (N) 448.6; formed C-N in C=C(C)N 422.8, Si-H in [SiH3]CCl 385.8; ΔH 846.0 - 808.6 = 37.4 kJ/mol

C#CCC(C)(C)CO + chlorine (ClCl) -> chloroacetylene (C#CCl) + CC(C)(CO)CCl; broken C-C in C#CCC(C)(C)CO 529.5, Cl-Cl in chlorine (ClCl) 242.0; formed C-Cl in chloroacetylene (C#CCl) 458.6, C-Cl in CC(C)(CO)CCl 359.3; ΔH 771.5 - 817.9 = -46.4 kJ/mol